Heart of single atoms of O, O20, computed

Start (Å):
O (-0.01, 1.57, 0.07); O (0.65, 2.84, -0.13); O (1.82, 3.51, -0.04); O (3.29, 3.39, -0.01); O (4.35, 2.46, -0.02); O (4.74, 1.14, -0.01); O (4.26, -0.29, 0.00); O (3.40, -1.28, 0.01); O (2.37, -2.37, 0.09); O (1.39, -3.36, 0.01); O (0.31, -4.43, 0.01); O (-1.38, -3.33, 0.03); O (-2.39, -2.37, -0.02); O (-3.31, -1.39, 0.04); O (-4.27, -0.18, 0.04); O (-4.74, 1.02, 0.06); O (-4.40, 2.49, 0.02); O (-3.33, 3.35, 0.07); O (-1.86, 3.54, -0.03); O (-0.64, 2.80, -0.05)

Relaxed: 4 O3 and 4 O2
Energy released: 775 kcal/mol, ±2%

Heated to 2200 K, 1.5 ps at each temperature: 3 O3, 5 O2 and O